Enthalpies of homolysis (computed, isolated molecules, 298.15 K, from a machine-learned potential, ±0.02 eV):

BC[N+](=O)[O-]

bond: radicals formed, enthalpy of homolysis (eV)
C-N: B[CH2] + O=[N+][O-], 2.302
C-H: B[CH][N+](=O)[O-] + [H] (hydrogen atom), 4.071
C-B: [BH2] + [CH2][N+](=O)[O-], 4.522
B-H: [BH]C[N+](=O)[O-] + [H] (hydrogen atom), 4.584

O=[N+]([O-])c1c[nH]cn1

C-N: O=[N+][O-] + [c]1c[nH]cn1, 3.288
N-H: O=[N+]([O-])C1=C[N]C=N1 + [H] (hydrogen atom), 4.373
C-H: O=[N+]([O-])c1c[nH][c]n1 + [H] (hydrogen atom), 5.120
C-H: O=[N+]([O-])c1[c][nH]cn1 + [H] (hydrogen atom), 5.331

COC(=N)CNC(C)=O

C-O: [CH3] (methyl radical) + CC(=O)NCC(=N)[O], 3.408
C-H: COC(=N)[CH]NC(C)=O + [H] (hydrogen atom), 3.747
C-C: CO[C]=N + [CH2]NC(C)=O, 3.806
C-C: COC(=N)CN[C]=O + [CH3] (methyl radical), 3.857
C-N: [CH2]C(=N)OC + CC([NH])=O, 3.872
C-N: COC(=N)C[NH] + C[C]=O (acetyl radical), 4.125
C-O: C[O] (methoxy radical) + CC(=O)NC[C]=N, 4.264
C-H: [CH2]C(=O)NCC(=N)OC + [H] (hydrogen atom), 4.273
C-H: [CH2]OC(=N)CNC(C)=O + [H] (hydrogen atom), 4.313
N-H: COC(=[N])CNC(C)=O + [H] (hydrogen atom), 4.321
N-H: COC(=N)C[N]C(C)=O + [H] (hydrogen atom), 4.642